Bond dissociation enthalpy by substituent, calculated (isolated molecules, 298.15 K, machine-learned potential, ±0.6 kcal/mol):

substituent: molecule, product, bond dissociation enthalpy (kcal/mol)
methoxycarbonyl: COC(=O)C(CO)CSC, COC(=O)[C](CO)CSC + [H], 91.3
hydroxy: CSCC(O)CO, CSC[C](O)CO + [H], 93.8
methoxy: COC(CO)CSC, CO[C](CO)CSC + [H], 95.3
methyl: CSCC(C)CO, CSC[C](C)CO + [H], 97.0
H: CSCCCO, CSC[CH]CO + [H], 98.0
hydroxymethyl: CSCC(CO)CO, CSC[C](CO)CO + [H], 98.4

hydroxymethyl: CCc1cccc(C(=O)OCCO)c1, CCc1[c]c(C(=O)OCCO)ccc1 + [H], 113.5
phenyl: CCc1cccc(C(=O)OCc2ccccc2)c1, CCc1[c]c(C(=O)OCc2ccccc2)ccc1 + [H], 113.5
formyl: CCc1cccc(C(=O)OCC=O)c1, CCc1[c]c(C(=O)OCC=O)ccc1 + [H], 113.5
methyl: CCOC(=O)c1cccc(CC)c1, CCOC(=O)c1[c]c(CC)ccc1 + [H], 113.5
cyclopropyl: CCc1cccc(C(=O)OCC2CC2)c1, CCc1[c]c(C(=O)OCC2CC2)ccc1 + [H], 113.5
methylthio: CCc1cccc(C(=O)OCSC)c1, CCc1[c]c(C(=O)OCSC)ccc1 + [H], 113.7
acetyl: CCc1cccc(C(=O)OCC(C)=O)c1, CCc1[c]c(C(=O)OCC(C)=O)ccc1 + [H], 113.7
hydroxy: CCc1cccc(C(=O)OCO)c1, CCc1[c]c(C(=O)OCO)ccc1 + [H], 113.7
ethynyl: C#CCOC(=O)c1cccc(CC)c1, C#CCOC(=O)c1[c]c(CC)ccc1 + [H], 113.7
cyano: CCc1cccc(C(=O)OCC#N)c1, CCc1[c]c(C(=O)OCC#N)ccc1 + [H], 113.7
trifluoromethyl: CCc1cccc(C(=O)OCC(F)(F)F)c1, CCc1[c]c(C(=O)OCC(F)(F)F)ccc1 + [H], 113.8
bromo: CCc1cccc(C(=O)OCBr)c1, CCc1[c]c(C(=O)OCBr)ccc1 + [H], 114.7

4-chlorophenyl: COCC(Cc1ccc(Cl)cc1)OC(C)=O, COC[CH]OC(C)=O + [CH2]c1ccc(Cl)cc1, 78.6
4-pyridyl: COCC(Cc1ccncc1)OC(C)=O, COC[CH]OC(C)=O + [CH2]c1ccncc1, 79.7
phenoxy: COCC(COc1ccccc1)OC(C)=O, COC[CH]OC(C)=O + [CH2]Oc1ccccc1, 87.2
trimethylsilyl: COCC(C[Si](C)(C)C)OC(C)=O, COC[CH]OC(C)=O + [CH2][Si](C)(C)C, 88.4
methyl: CCC(COC)OC(C)=O, [CH2]C + COC[CH]OC(C)=O, 89.5
bromo: COCC(CBr)OC(C)=O, COC[CH]OC(C)=O + [CH2]Br, 89.9
H: COCC(C)OC(C)=O, COC[CH]OC(C)=O + [CH3], 90.4
trifluoromethoxy: COCC(COC(F)(F)F)OC(C)=O, COC[CH]OC(C)=O + [CH2]OC(F)(F)F, 90.5